Computed conformers of CS[C@@H]1C[C@H]1/C=C/Oc1ccccc1 (gas phase, atoms numbered as in the SMILES, hydrogens last, ±0.1 kcal/mol):

conformer,shape,energy above the lowest (kcal/mol)
1,C1-S2-C3-C4 145°; C4-C5-C6-C7 -149°; C6-C7-O8-C9 -145°; C7-O8-C9-C10 -158°,0.00
2,C1-S2-C3-C4 145°; C4-C5-C6-C7 -147°; C6-C7-O8-C9 2°; C7-O8-C9-C10 89°,0.76
3,C1-S2-C3-C4 145°; C4-C5-C6-C7 100°; C6-C7-O8-C9 -149°; C7-O8-C9-C10 26°,0.95
4,C1-S2-C3-C4 -73°; C4-C5-C6-C7 -27°; C6-C7-O8-C9 1°; C7-O8-C9-C10 -88°,1.49